Computed bond dissociation enthalpies (isolated molecules, 298.15 K, some bonds left out, ±0.5 kcal/mol):

CC(=O)OCC(=O)N(C)CN

bond: radicals formed; bond dissociation enthalpy (kcal/mol)
N-H: CC(=O)OCC(=O)N(C)C[NH] + [H] (hydrogen atom); 102.2
C-O: C[C]=O (acetyl radical) + CN(CN)C(=O)C[O]; 99.3
C-H: [CH2]C(=O)OCC(=O)N(C)CN + [H] (hydrogen atom); 98.9
C-C: [CH3] (methyl radical) + CN(CN)C(=O)CO[C]=O; 96.4
C-H: CC(=O)O[CH]C(=O)N(C)CN + [H] (hydrogen atom); 95.0
C-H: CC(=O)OCC(=O)N(C)[CH]N + [H] (hydrogen atom); 93.1
C-H: [CH2]N(CN)C(=O)COC(C)=O + [H] (hydrogen atom); 92.0
C-N: CC(=O)OC[C]=O + C[N]CN; 91.4
C-N: CC(=O)OCC(=O)[N]CN + [CH3] (methyl radical); 88.8
C-N: C[N]C(=O)COC(C)=O + [CH2]N; 85.4
C-O: CC([O])=O + [CH2]C(=O)N(C)CN; 84.1
C-C: [CH2]OC(C)=O + CN([C]=O)CN; 83.6
C-N: [CH2]N(C)C(=O)COC(C)=O + [NH2] (amino radical); 81.5

CC(=O)OCC(=O)N(C)COC(C)=O

C-O: CC(=O)OCC(=O)N(C)C[O] + C[C]=O (acetyl radical); 99.6
C-H: [CH2]C(=O)OCN(C)C(=O)COC(C)=O + [H] (hydrogen atom); 99.0
C-H: [CH2]C(=O)OCC(=O)N(C)COC(C)=O + [H] (hydrogen atom); 98.9
C-O: C[C]=O (acetyl radical) + CC(=O)OCN(C)C(=O)C[O]; 98.7
C-H: CC(=O)O[CH]N(C)C(=O)COC(C)=O + [H] (hydrogen atom); 98.2
C-C: [CH3] (methyl radical) + CC(=O)OCN(C)C(=O)CO[C]=O; 96.6
C-H: [CH2]N(COC(C)=O)C(=O)COC(C)=O + [H] (hydrogen atom); 95.9
C-C: CC(=O)OCC(=O)N(C)CO[C]=O + [CH3] (methyl radical); 95.4
C-H: CC(=O)O[CH]C(=O)N(C)COC(C)=O + [H] (hydrogen atom); 94.8
C-N: CC(=O)OC[C]=O + C[N]COC(C)=O; 92.6
C-N: CC(=O)OC[N]C(=O)COC(C)=O + [CH3] (methyl radical); 91.6
C-N: C[N]C(=O)COC(C)=O + [CH2]OC(C)=O; 91.6
C-C: [CH2]OC(C)=O + CC(=O)OCN(C)[C]=O; 84.7
C-O: CC([O])=O + [CH2]C(=O)N(C)COC(C)=O; 84.5
C-O: [CH2]N(C)C(=O)COC(C)=O + CC([O])=O; 84.0

CC(=O)OCC(=O)N(C)CS

C-O: C[C]=O (acetyl radical) + CN(CS)C(=O)C[O]; 100.6
C-H: [CH2]C(=O)OCC(=O)N(C)CS + [H] (hydrogen atom); 98.9
C-C: [CH3] (methyl radical) + CN(CS)C(=O)CO[C]=O; 96.3
C-H: CC(=O)OCC(=O)N(C)[CH]S + [H] (hydrogen atom); 94.4
C-H: [CH2]N(CS)C(=O)COC(C)=O + [H] (hydrogen atom); 93.6
C-H: CC(=O)O[CH]C(=O)N(C)CS + [H] (hydrogen atom); 93.5
C-N: CC(=O)OC[C]=O + C[N]CS; 92.1
C-N: CC(=O)OCC(=O)[N]CS + [CH3] (methyl radical); 88.9
S-H: CC(=O)OCC(=O)N(C)C[S] + [H] (hydrogen atom); 88.4
C-N: C[N]C(=O)COC(C)=O + [CH2]S; 84.2
C-C: [CH2]OC(C)=O + CN([C]=O)CS; 84.2
C-O: CC([O])=O + [CH2]C(=O)N(C)CS; 83.4
C-S: [CH2]N(C)C(=O)COC(C)=O + [SH] (sulfanyl radical); 68.3

CC(=O)OCC(=O)N(C)C[N+](=O)[O-]

C-O: C[C]=O (acetyl radical) + CN(C[N+](=O)[O-])C(=O)C[O]; 99.8
C-H: [CH2]C(=O)OCC(=O)N(C)C[N+](=O)[O-] + [H] (hydrogen atom); 98.9
C-C: [CH3] (methyl radical) + CN(C[N+](=O)[O-])C(=O)CO[C]=O; 96.9
C-H: [CH2]N(C[N+](=O)[O-])C(=O)COC(C)=O + [H] (hydrogen atom); 95.4
C-N: CC(=O)OC[C]=O + C[N]C[N+](=O)[O-]; 94.5
C-H: CC(=O)O[CH]C(=O)N(C)C[N+](=O)[O-] + [H] (hydrogen atom); 93.2
C-N: CC(=O)OCC(=O)[N]C[N+](=O)[O-] + [CH3] (methyl radical); 92.7
C-N: C[N]C(=O)COC(C)=O + [CH2][N+](=O)[O-]; 90.5
C-C: [CH2]OC(C)=O + CN([C]=O)C[N+](=O)[O-]; 85.0
C-O: CC([O])=O + [CH2]C(=O)N(C)C[N+](=O)[O-]; 83.2
C-N: [CH2]N(C)C(=O)COC(C)=O + O=[N+][O-]; 54.5